Electron affinities of radicals, computed (isolated molecules, 298.15 K, from a machine-learned potential, ±1.9 kJ/mol)

radical: anion, electron affinity (kJ/mol)
CCOC1=C[N]N=N1: CCOc1c[n-]nn1, 280
CCOC1=N[N]C=C1: CCOc1cc[n-]n1, 241
CCOC1=CC=C[N]1: CCOc1ccc[n-]1, 167